# Tautomers (computed, gas phase, 298.15 K, ±1.5 kJ/mol)

| tautomer A | tautomer B | ΔH (A to B) (kJ/mol) | ΔG (A to B) (kJ/mol) | B at equilibrium (%) |
| --- | --- | --- | --- | --- |
| CCC=CC(C)=O | CC=CC=C(C)O | 31 | 30 | <1 |
| CCC=CC(C)=O | CC=CCC(C)=O | 7 | 4 | 15 |
| CCC=CC(C)=O | C=C(O)CC=CC | 54 | 54 | <1 |
| CCC=CC(C)=O | C=C(O)C=CCC | 44 | 45 | <1 |
| CC(O)C(=O)OCCN | CC(O)=C(O)OCCN | 94 | 98 | <1 |
| CC(O)C(=O)OCCN | CC(=O)C(O)OCCN | 55 | 53 | <1 |
| CC(O)C(=O)OCCN | C=C(O)C(O)OCCN | 97 | 103 | <1 |
| CP(C)c1nc[nH]n1 | CP(C)c1ncn[nH]1 | -8 | -8 | 96 |
| CP(C)c1nc[nH]n1 | CP(C)c1nnc[nH]1 | 16 | 16 | <1 |